# Geometry and vibrations, calculated (gas phase, Å, at the energy minimum)

## CN(/C=C\c1ccc(N)cc1)C[N+](=O)[O-], C10H13N3O2

28
C10H13N3O2
H 2.00 -3.74 -0.54
C 0.70 1.96 -0.61
H 1.09 2.86 -1.06
H -2.50 1.31 0.06
H 2.34 -1.51 -1.52
N -2.06 1.55 -1.96
H -1.97 3.47 0.70
H 2.36 0.92 -1.20
C 1.17 -0.47 -0.05
C -1.59 1.24 -0.52
N 0.65 -4.28 1.69
N -0.59 2.10 -0.04
C 0.24 -1.89 1.69
C 1.74 -1.61 -0.62
H 0.74 -5.06 1.05
H -0.00 0.23 1.61
H -0.33 -1.99 2.60
H -0.28 3.92 0.92
H -1.27 0.21 -0.58
O -2.98 0.88 -2.37
C 1.44 0.84 -0.64
C -0.99 3.47 0.23
C 1.55 -2.87 -0.07
C 0.79 -3.03 1.09
C 0.43 -0.64 1.13
H -1.04 4.07 -0.68
H -0.16 -4.38 2.27
O -1.49 2.43 -2.58

Vibrational wavenumbers, cm⁻¹: 24, 44, 53, 68, 104, 145, 170, 183, 229, 252, 285, 323, 346, 386, 414, 419, 462, 480, 504, 556, 574, 612, 647, 678, 708, 738, 756, 792, 834, 848, 853, 873, 930, 949, 964, 985, 1024, 1033, 1089, 1091, 1145, 1154, 1197, 1207, 1225, 1249, 1310, 1331, 1336, 1351, 1357, 1387, 1407, 1442, 1460, 1470, 1488, 1496, 1528, 1558, 1618, 1623, 1656, 1673, 1697, 3022, 3098, 3101, 3133, 3153, 3166, 3169, 3170, 3175, 3186, 3195, 3570, 3674
Zero-point energy: 142.4 kcal/mol
Entropy at 298.15 K (vibrations below 60 cm^-1 counted as 60): 503.9 J/(mol K)
Rotational constants (GHz): 1.123, 0.310, 0.293

## O=S(=O)(N[C@@H]1COCc2[nH]ncc21)[C@@]12CCCCC[C@H]1CSCC2, C16H25N3O3S2

49
C16H25N3O3S2
C 1.07 -3.05 -0.72
N 1.79 -5.08 -0.34
H 1.91 -6.07 -0.29
O -1.34 -3.83 -1.77
H -1.11 4.37 -0.33
H -1.62 2.94 -1.21
C -0.32 1.14 0.80
S -1.31 0.07 -0.28
C -0.76 -2.63 -2.28
H -1.20 -2.05 0.35
N 2.70 -4.28 0.25
C 0.16 -1.98 -1.24
C -0.86 2.60 0.79
H 1.89 2.58 1.60
C -0.84 3.33 -0.56
H 1.58 4.39 0.22
O -1.13 0.50 -1.63
H 1.15 0.84 -0.78
C 0.79 -4.38 -0.92
H 2.83 -2.21 0.40
H -0.17 3.12 1.45
H -3.00 2.19 0.91
H -2.40 0.04 2.59
H 2.58 3.67 -1.00
H 1.59 0.18 0.78
H -1.45 0.32 4.05
C 0.50 3.33 -1.30
N -0.59 -1.39 -0.12
H -0.11 -5.22 -2.68
C -0.33 0.59 2.24
H -0.19 -2.85 -3.19
H 0.59 2.42 -1.89
C 2.27 -3.05 0.03
H 0.71 -1.18 -1.72
H -0.90 -5.70 -1.16
H -1.58 -1.96 -2.52
H 3.03 1.98 0.43
H 0.01 -0.45 2.20
H 0.43 1.15 2.78
S -2.25 2.35 3.18
C -0.40 -4.88 -1.67
C -2.24 2.76 1.43
C -1.63 0.66 3.03
C 1.14 1.04 0.29
H -2.52 3.82 1.38
H 0.49 4.15 -2.02
C 1.99 2.28 0.55
C 1.71 3.49 -0.38
O -2.63 -0.06 0.27

Vibrational wavenumbers, cm⁻¹: 20, 30, 32, 73, 78, 88, 103, 142, 155, 175, 196, 212, 236, 252, 264, 268, 284, 292, 313, 323, 343, 362, 370, 383, 391, 419, 442, 458, 486, 501, 504, 505, 544, 564, 586, 600, 619, 650, 678, 695, 699, 763, 768, 774, 799, 804, 823, 838, 856, 876, 884, 897, 939, 950, 960, 969, 971, 972, 995, 1034, 1038, 1054, 1056, 1076, 1092, 1104, 1110, 1113, 1119, 1145, 1149, 1162, 1168, 1184, 1196, 1207, 1215, 1236, 1250, 1253, 1258, 1262, 1283, 1288, 1297, 1305, 1307, 1316, 1324, 1340, 1354, 1365, 1369, 1372, 1379, 1381, 1391, 1393, 1398, 1403, 1406, 1425, 1450, 1458, 1469, 1475, 1482, 1489, 1494, 1496, 1497, 1505, 1517, 1531, 1549, 1636, 2990, 3005, 3022, 3026, 3028, 3033, 3043, 3047, 3054, 3064, 3065, 3068, 3076, 3087, 3088, 3098, 3100, 3105, 3114, 3125, 3133, 3142, 3248, 3555, 3681
Zero-point energy: 261.3 kcal/mol
Entropy at 298.15 K (vibrations below 60 cm^-1 counted as 60): 630.5 J/(mol K)
Rotational constants (GHz): 0.369, 0.133, 0.127

## O=S(=O)(N[C@@H]1COCc2[nH]ncc21)[C@]12CCCCC[C@H]1CSCC2, C16H25N3O3S2

49
C16H25N3O3S2
H -3.50 0.43 4.75
H 2.66 0.53 -2.87
C 1.15 -1.22 -0.49
H -3.93 -1.27 4.47
H -1.29 -0.82 6.28
N -1.06 -0.97 5.31
H 0.42 -2.03 -0.51
H 2.36 1.04 -0.55
C 1.90 3.05 -2.20
S 1.99 -2.35 -2.86
H -3.52 -2.08 2.22
H -1.35 -2.01 1.18
C 0.47 -1.41 -3.16
H -0.38 -1.93 -2.72
C 0.20 -1.48 3.68
H 0.52 2.51 -3.77
H 1.79 4.12 -2.40
O -1.82 -1.09 -1.05
O -1.74 1.38 -0.95
H -0.37 0.53 -2.99
C -3.28 -0.45 4.14
H -1.42 0.92 1.45
S -1.19 0.11 -0.59
C 0.56 0.06 -1.10
O -3.57 -0.10 2.80
C -3.16 -1.10 1.89
C -1.84 -0.84 4.23
C 1.71 0.76 -3.35
H 2.95 2.89 -1.96
H 2.86 -2.52 -0.67
C 1.55 2.28 -3.47
C 1.05 2.68 -1.00
H 1.78 0.35 -4.35
H 1.29 3.37 -0.18
C 1.29 1.26 -0.47
C -1.64 -1.13 1.76
H -0.01 2.82 -1.22
C 2.40 -1.70 -1.22
N 0.20 -1.36 5.00
C -1.07 -1.17 3.14
H 3.13 -0.91 -1.30
N -1.12 0.05 1.05
H 1.07 1.23 0.60
H 2.19 2.63 -4.28
H 1.39 -1.02 0.56
H 0.34 -1.42 -4.24
C 0.55 0.03 -2.66
H -3.62 -0.86 0.93
H 1.10 -1.78 3.17

Vibrational wavenumbers, cm⁻¹: 20, 25, 30, 69, 73, 103, 115, 140, 157, 176, 195, 213, 241, 242, 262, 272, 274, 293, 313, 326, 338, 359, 365, 386, 398, 421, 435, 445, 478, 491, 502, 516, 530, 563, 593, 613, 640, 667, 678, 683, 696, 729, 746, 769, 802, 829, 830, 862, 867, 876, 884, 903, 936, 948, 968, 971, 973, 981, 1000, 1019, 1034, 1038, 1054, 1055, 1080, 1104, 1110, 1115, 1118, 1135, 1144, 1149, 1167, 1184, 1206, 1207, 1216, 1234, 1238, 1251, 1263, 1271, 1277, 1284, 1297, 1304, 1314, 1318, 1323, 1326, 1341, 1362, 1375, 1380, 1381, 1390, 1395, 1399, 1403, 1408, 1411, 1426, 1452, 1458, 1479, 1484, 1489, 1492, 1495, 1496, 1505, 1505, 1506, 1508, 1549, 1636, 2990, 3007, 3009, 3019, 3021, 3024, 3039, 3041, 3042, 3052, 3065, 3069, 3073, 3074, 3084, 3095, 3100, 3106, 3109, 3116, 3138, 3140, 3247, 3552, 3683
Zero-point energy: 261.1 kcal/mol
Entropy at 298.15 K (vibrations below 60 cm^-1 counted as 60): 630.1 J/(mol K)
Rotational constants (GHz): 0.379, 0.128, 0.121

## O=CC#CN(c1nc(C(F)(F)F)n[nH]1)c1nnno1, C7H2F3N7O2

21
C7H2F3N7O2
N 1.38 2.08 1.30
N 0.62 1.08 -0.59
F 2.51 4.10 -0.06
C 1.91 3.20 -0.83
C -1.18 -1.69 -1.91
H -1.23 -1.50 -4.05
O -2.17 -3.17 -3.42
O -1.51 -2.61 1.39
H 0.57 0.61 2.54
N -1.09 -2.17 3.47
C -1.55 -2.15 -3.23
N -1.67 -3.02 2.78
N -0.47 -0.81 0.38
N 0.70 0.95 1.60
C -0.82 -1.50 1.51
N -0.52 -1.17 2.73
C 1.30 2.11 -0.01
F 0.98 3.83 -1.55
C 0.27 0.38 0.46
F 2.81 2.71 -1.68
C -0.84 -1.26 -0.84

Vibrational wavenumbers, cm⁻¹: 18, 35, 39, 52, 87, 88, 96, 129, 164, 174, 184, 268, 279, 311, 334, 391, 420, 421, 459, 475, 484, 564, 598, 603, 653, 665, 677, 740, 756, 766, 782, 910, 913, 991, 1002, 1012, 1035, 1078, 1134, 1151, 1206, 1229, 1244, 1279, 1358, 1415, 1428, 1452, 1471, 1527, 1575, 1595, 1620, 1731, 2312, 3006, 3595
Zero-point energy: 71.5 kcal/mol
Entropy at 298.15 K (vibrations below 60 cm^-1 counted as 60): 548.4 J/(mol K)
Rotational constants (GHz): 0.501, 0.221, 0.157

## Fc1ccc2c(c1)nnc1ccncc12, C11H6FN3

21
C11H6FN3
C 1.40 0.66 -1.16
C 0.29 0.10 -0.50
C 0.89 0.76 1.87
N -2.02 -1.12 0.55
C -0.56 -0.68 -2.66
C 0.06 0.15 0.91
C -0.68 -0.57 -1.26
C -1.39 -0.44 2.75
H -1.32 -1.20 -3.22
F 0.68 -0.20 -4.58
C -1.11 -0.47 1.38
C 1.52 0.56 -2.53
C 0.53 -0.12 -3.25
N -1.81 -1.16 -0.71
H -2.29 -0.92 3.12
H 2.16 1.18 -0.60
H 2.36 0.99 -3.06
N 0.63 0.79 3.16
H 1.81 1.25 1.55
C -0.50 0.19 3.59
H -0.68 0.24 4.65

Vibrational wavenumbers, cm⁻¹: 71, 106, 189, 200, 228, 331, 341, 415, 429, 441, 480, 499, 534, 561, 562, 595, 659, 708, 741, 751, 806, 807, 850, 853, 904, 915, 942, 968, 976, 998, 1014, 1071, 1087, 1140, 1174, 1230, 1239, 1284, 1300, 1317, 1362, 1381, 1397, 1444, 1461, 1506, 1557, 1597, 1629, 1645, 1669, 3171, 3194, 3205, 3218, 3220, 3227
Zero-point energy: 93.8 kcal/mol
Entropy at 298.15 K (vibrations below 60 cm^-1 counted as 60): 413.9 J/(mol K)
Rotational constants (GHz): 1.674, 0.399, 0.322

## C[C@@H](c1cc(C[C@@H](F)OCCc2ccsc2)cnn1)[C@@H](Cl)C(=O)O, C16H18ClFN2O3S

42
C16H18ClFN2O3S
C 1.73 2.69 2.20
H -0.16 1.79 4.51
F 2.42 3.86 -0.34
C 0.57 2.75 -1.27
H 2.38 0.68 1.73
O -0.85 -3.18 0.47
H 0.52 -1.05 1.30
H 2.23 1.89 -0.16
C 0.56 0.55 2.82
Cl 1.62 -2.69 -0.89
C -0.33 -2.02 -2.68
C -0.24 1.49 -1.27
C -1.48 0.21 3.89
O 0.92 2.90 1.04
H -1.79 2.19 0.05
S -1.46 -1.01 2.70
H -1.64 -3.48 0.94
H 2.71 3.15 2.04
C 0.15 0.37 -1.98
H -0.07 3.63 -1.15
H 0.38 -4.02 -2.34
C -0.66 -0.76 -1.92
C 1.87 1.21 2.54
H 1.11 2.85 -2.21
H -1.68 -1.68 -4.31
H -1.22 -3.38 -4.11
N -2.17 0.27 -0.52
O -1.86 -4.34 -1.17
C 0.07 -0.52 2.12
H 0.55 -1.81 -3.29
C -0.97 -3.62 -0.79
C 0.12 -3.16 -1.74
C 1.58 2.77 -0.15
N -1.79 -0.80 -1.21
H 1.23 3.22 3.00
H -2.31 0.31 4.57
C -1.42 1.37 -0.54
H 1.05 0.36 -2.58
C -1.48 -2.46 -3.58
H -2.38 -2.64 -3.00
C -0.34 0.97 3.84
H 2.53 1.14 3.41

Vibrational wavenumbers, cm⁻¹: 21, 26, 32, 48, 50, 53, 67, 74, 81, 104, 122, 148, 168, 179, 192, 226, 229, 239, 253, 276, 290, 315, 346, 358, 362, 423, 437, 462, 469, 473, 531, 563, 571, 574, 584, 607, 640, 645, 672, 673, 704, 751, 768, 778, 797, 835, 840, 850, 879, 892, 895, 906, 923, 927, 930, 950, 978, 992, 1018, 1023, 1032, 1046, 1074, 1096, 1100, 1111, 1116, 1144, 1174, 1184, 1186, 1206, 1207, 1223, 1248, 1251, 1276, 1280, 1292, 1317, 1331, 1341, 1368, 1379, 1393, 1409, 1410, 1418, 1425, 1432, 1439, 1452, 1472, 1481, 1485, 1496, 1511, 1515, 1589, 1590, 1645, 1809, 3028, 3033, 3049, 3058, 3059, 3069, 3079, 3118, 3124, 3124, 3127, 3159, 3173, 3190, 3203, 3236, 3253, 3755
Zero-point energy: 204.4 kcal/mol
Entropy at 298.15 K (vibrations below 60 cm^-1 counted as 60): 677.2 J/(mol K)
Rotational constants (GHz): 0.284, 0.168, 0.134